## Conformers, calculated (isolated molecules, atoms numbered as in the SMILES, hydrogens last, ±0.4 kJ/mol)

### COCS[C@@]1(C(=O)OC)CN([P@@](C)CS)[C@@H](C(F)F)[C@@H]1CO

conformer  shape                                                                                                                       ΔE (kJ/mol)
1          C1-O2-C3-S4 -69°; O2-C3-S4-C5 -75°; C3-S4-C5-C6 -58°; S4-C5-C6-O7 155°; C5-C6-O8-C9 -176°; hydrogen bond O22-H···O7 2.05 Å  0.0
2          C1-O2-C3-S4 -62°; O2-C3-S4-C5 -77°; C3-S4-C5-C6 171°; S4-C5-C6-O7 -73°; C5-C6-O8-C9 -176°; hydrogen bond O22-H···O7 1.99 Å  2.1
3          C1-O2-C3-S4 -179°; O2-C3-S4-C5 80°; C3-S4-C5-C6 64°; S4-C5-C6-O7 -83°; C5-C6-O8-C9 -176°                                    5.9
4          C1-O2-C3-S4 -65°; O2-C3-S4-C5 -72°; C3-S4-C5-C6 43°; S4-C5-C6-O7 84°; C5-C6-O8-C9 173°                                      8.6
5          C1-O2-C3-S4 -178°; O2-C3-S4-C5 77°; C3-S4-C5-C6 69°; S4-C5-C6-O7 -79°; C5-C6-O8-C9 -176°                                    11.2

### COCS[C@@]1(C(=O)OC)CN([P@@](C)CS)[C@@H](C(F)F)[C@H]1CO

conformer  shape                                                                                                                       ΔE (kJ/mol)
1          C1-O2-C3-S4 67°; O2-C3-S4-C5 78°; C3-S4-C5-C6 -45°; S4-C5-C6-O7 114°; C5-C6-O8-C9 173°                                      0.0
2          C1-O2-C3-S4 66°; O2-C3-S4-C5 78°; C3-S4-C5-C6 -39°; S4-C5-C6-O7 106°; C5-C6-O8-C9 174°                                      3.2
3          C1-O2-C3-S4 -162°; O2-C3-S4-C5 71°; C3-S4-C5-C6 45°; S4-C5-C6-O7 -101°; C5-C6-O8-C9 -178°; hydrogen bond O22-H···O2 1.89 Å  9.0
4          C1-O2-C3-S4 -177°; O2-C3-S4-C5 74°; C3-S4-C5-C6 -143°; S4-C5-C6-O7 -95°; C5-C6-O8-C9 -176°                                  13.6
5          C1-O2-C3-S4 -76°; O2-C3-S4-C5 170°; C3-S4-C5-C6 53°; S4-C5-C6-O7 -97°; C5-C6-O8-C9 -174°                                    19.3